# Conformers (calculated, gas phase, atoms numbered as in the SMILES, hydrogens last, ±0.004 eV)

## CC(=O)N[C@@H]1OCN(/C=N\c2cccnc2)C[C@H]1Cl

{"conformer": "1", "shape": "C1-C2-N4-C5 176°; C2-N4-C5-O6 -96°; C7-N8-C9-N10 -168°; C9-N10-C11-C12 114°", "delta_e_ev": 0.000}
{"conformer": "2", "shape": "C1-C2-N4-C5 172°; C2-N4-C5-O6 -97°; C7-N8-C9-N10 32°; C9-N10-C11-C12 -116°", "delta_e_ev": 0.046}
{"conformer": "3", "shape": "C1-C2-N4-C5 -172°; C2-N4-C5-O6 70°; C7-N8-C9-N10 -156°; C9-N10-C11-C12 94°", "delta_e_ev": 0.048}
{"conformer": "4", "shape": "C1-C2-N4-C5 -13°; C2-N4-C5-O6 -79°; C7-N8-C9-N10 -170°; C9-N10-C11-C12 120°", "delta_e_ev": 0.077}
{"conformer": "5", "shape": "C1-C2-N4-C5 177°; C2-N4-C5-O6 137°; C7-N8-C9-N10 178°; C9-N10-C11-C12 -116°", "delta_e_ev": 0.154}

## CC(=O)N[C@@H]1S[C@@H](Br)[C@]2(C)SCCC[C@@H]12

{"conformer": "1", "shape": "C1-C2-N4-C5 176°; C2-N4-C5-S6 -134°; C7 on C9 equatorial; C10 on C9 axial; C5 on C15 equatorial", "delta_e_ev": 0.000}
{"conformer": "2", "shape": "C1-C2-N4-C5 173°; C2-N4-C5-S6 -125°; C7 on C9 equatorial; C10 on C9 axial; C5 on C15 equatorial", "delta_e_ev": 0.001}
{"conformer": "3", "shape": "C1-C2-N4-C5 -14°; C2-N4-C5-S6 -88°; C7 on C9 equatorial; C10 on C9 axial; C5 on C15 equatorial", "delta_e_ev": 0.110}
{"conformer": "4", "shape": "C1-C2-N4-C5 -171°; C2-N4-C5-S6 60°; C7 on C9 equatorial; C10 on C9 axial; C5 on C15 equatorial", "delta_e_ev": 0.116}
{"conformer": "5", "shape": "C1-C2-N4-C5 176°; C2-N4-C5-S6 -136°", "delta_e_ev": 0.175}

## CC(=O)N[C@@H]1S[C@@H](Br)[C@]2(C)SCCC[C@H]12

{"conformer": "1", "shape": "C1-C2-N4-C5 179°; C2-N4-C5-S6 -138°; C7 on C9 equatorial; C10 on C9 axial; C5 on C15 axial", "delta_e_ev": 0.000}
{"conformer": "2", "shape": "C1-C2-N4-C5 -179°; C2-N4-C5-S6 -161°; C7 on C9 axial; C10 on C9 equatorial; C5 on C15 equatorial", "delta_e_ev": 0.011}
{"conformer": "3", "shape": "C1-C2-N4-C5 -15°; C2-N4-C5-S6 -91°; C7 on C9 axial; C10 on C9 equatorial; C5 on C15 equatorial", "delta_e_ev": 0.110}
{"conformer": "4", "shape": "C1-C2-N4-C5 12°; C2-N4-C5-S6 -136°; C7 on C9 equatorial; C10 on C9 axial; C5 on C15 axial", "delta_e_ev": 0.133}

## CC(=O)N[C@@H]1S[C@H](Br)[C@@]2(C)SCCC[C@@H]12

{"conformer": "1", "shape": "C1-C2-N4-C5 178°; C2-N4-C5-S6 -135°", "delta_e_ev": 0.000}
{"conformer": "2", "shape": "C1-C2-N4-C5 176°; C2-N4-C5-S6 -130°", "delta_e_ev": 0.060}
{"conformer": "3", "shape": "C1-C2-N4-C5 177°; C2-N4-C5-S6 -164°", "delta_e_ev": 0.106}
{"conformer": "4", "shape": "C1-C2-N4-C5 -179°; C2-N4-C5-S6 -133°", "delta_e_ev": 0.131}
{"conformer": "5", "shape": "C1-C2-N4-C5 176°; C2-N4-C5-S6 -162°", "delta_e_ev": 0.198}

## CC(=O)N[C@@H]1S[C@@H](Cl)[C@@H](SCn2cncc2C)[C@@H]1C#N

{"conformer": "1", "shape": "C1-C2-N4-C5 -178°; C2-N4-C5-S6 -128°; C7-C9-S10-C11 -147°; C9-S10-C11-N12 37°; S10-C11-N12-C13 -98°", "delta_e_ev": 0.000}
{"conformer": "2", "shape": "C1-C2-N4-C5 -175°; C2-N4-C5-S6 69°; C7-C9-S10-C11 -140°; C9-S10-C11-N12 72°; S10-C11-N12-C13 -101°", "delta_e_ev": 0.151}
{"conformer": "3", "shape": "C1-C2-N4-C5 -172°; C2-N4-C5-S6 -148°; C7-C9-S10-C11 -88°; C9-S10-C11-N12 54°; S10-C11-N12-C13 -104°", "delta_e_ev": 0.176}
{"conformer": "4", "shape": "C1-C2-N4-C5 -178°; C2-N4-C5-S6 67°; C7-C9-S10-C11 -141°; C9-S10-C11-N12 60°; S10-C11-N12-C13 50°", "delta_e_ev": 0.191}
{"conformer": "5", "shape": "C1-C2-N4-C5 -174°; C2-N4-C5-S6 66°; C7-C9-S10-C11 -141°; C9-S10-C11-N12 61°; S10-C11-N12-C13 50°", "delta_e_ev": 0.192}

## CC(=O)N[C@@H]1S[C@@H](Cl)[C@@H](SCn2cncc2C)[C@H]1C#N

{"conformer": "1", "shape": "C1-C2-N4-C5 172°; C2-N4-C5-S6 70°; C7-C9-S10-C11 -152°; C9-S10-C11-N12 -56°; S10-C11-N12-C13 106°", "delta_e_ev": 0.000}
{"conformer": "2", "shape": "C1-C2-N4-C5 178°; C2-N4-C5-S6 -176°; C7-C9-S10-C11 -164°; C9-S10-C11-N12 50°; S10-C11-N12-C13 -104°", "delta_e_ev": 0.027}
{"conformer": "3", "shape": "C1-C2-N4-C5 180°; C2-N4-C5-S6 -165°; C7-C9-S10-C11 -144°; C9-S10-C11-N12 -49°; S10-C11-N12-C13 104°", "delta_e_ev": 0.038}
{"conformer": "4", "shape": "C1-C2-N4-C5 172°; C2-N4-C5-S6 -166°; C7-C9-S10-C11 -90°; C9-S10-C11-N12 53°; S10-C11-N12-C13 -104°", "delta_e_ev": 0.136}
{"conformer": "5", "shape": "C1-C2-N4-C5 -171°; C2-N4-C5-S6 59°; C7-C9-S10-C11 -99°; C9-S10-C11-N12 -48°; S10-C11-N12-C13 105°", "delta_e_ev": 0.171}